**Bond dissociation enthalpy by substituent (computed, isolated molecules, 298.15 K, ±2 kJ/mol)**

substituent,molecule,product,bond dissociation enthalpy (kJ/mol)
methylthio,CSCC(O)CBr,CSC[C](O)CBr + [H],380.7
carbamoyl,NC(=O)CC(O)CBr,NC(=O)C[C](O)CBr + [H],368.9
mercapto,OC(CS)CBr,O[C](CS)CBr + [H],378.9
acetamido,CC(=O)NCC(O)CBr,CC(=O)NC[C](O)CBr + [H],364.3
methyl,CCC(O)CBr,CC[C](O)CBr + [H],374.4
acetyl,CC(=O)CC(O)CBr,CC(=O)C[C](O)CBr + [H],367.8
trifluoromethyl,OC(CBr)CC(F)(F)F,O[C](CBr)CC(F)(F)F + [H],379.7
vinyl,C=CCC(O)CBr,C=CC[C](O)CBr + [H],379.8
cyano,N#CCC(O)CBr,N#CC[C](O)CBr + [H],384.6
methoxycarbonyl,COC(=O)CC(O)CBr,COC(=O)C[C](O)CBr + [H],371.0
cyclopropyl,OC(CBr)CC1CC1,O[C](CBr)CC1CC1 + [H],376.7
dimethylamino,CN(C)CC(O)CBr,CN(C)C[C](O)CBr + [H],364.2
chloro,OC(CCl)CBr,O[C](CCl)CBr + [H],380.1
phenyl,OC(CBr)Cc1ccccc1,O[C](CBr)Cc1ccccc1 + [H],375.2
formyl,O=CCC(O)CBr,O=CC[C](O)CBr + [H],373.4
methoxy,COCC(O)CBr,COC[C](O)CBr + [H],375.5
hydroxymethyl,OCCC(O)CBr,OCC[C](O)CBr + [H],366.4
benzyl,OC(CBr)CCc1ccccc1,O[C](CBr)CCc1ccccc1 + [H],378.2
bromo,OC(CBr)CBr,O[C](CBr)CBr + [H],377.9
carboxy,O=C(O)CC(O)CBr,O=C(O)C[C](O)CBr + [H],372.2

substituent,molecule,product,bond dissociation enthalpy (kJ/mol)
benzyl,O=C(NCF)c1cccc(Cc2ccccc2)c1,[NH]C(=O)c1cccc(Cc2ccccc2)c1 + [CH2]F,416.4
isopropyl,CC(C)c1cccc(C(=O)NCF)c1,CC(C)c1cccc(C([NH])=O)c1 + [CH2]F,414.7
formyl,O=Cc1cccc(C(=O)NCF)c1,[NH]C(=O)c1cccc(C=O)c1 + [CH2]F,416.3
vinyl,C=Cc1cccc(C(=O)NCF)c1,C=Cc1cccc(C([NH])=O)c1 + [CH2]F,407.5
trifluoromethyl,O=C(NCF)c1cccc(C(F)(F)F)c1,[NH]C(=O)c1cccc(C(F)(F)F)c1 + [CH2]F,415.4
carboxy,O=C(O)c1cccc(C(=O)NCF)c1,[NH]C(=O)c1cccc(C(=O)O)c1 + [CH2]F,416.9
cyano,N#Cc1cccc(C(=O)NCF)c1,N#Cc1cccc(C([NH])=O)c1 + [CH2]F,415.1
methoxy,COc1cccc(C(=O)NCF)c1,COc1cccc(C([NH])=O)c1 + [CH2]F,415.5
H,O=C(NCF)c1ccccc1,[NH]C(=O)c1ccccc1 + [CH2]F,414.7
acetoxy,CC(=O)Oc1cccc(C(=O)NCF)c1,CC(=O)Oc1cccc(C([NH])=O)c1 + [CH2]F,417.7
methylsulfonyl,CS(=O)(=O)c1cccc(C(=O)NCF)c1,CS(=O)(=O)c1cccc(C([NH])=O)c1 + [CH2]F,418.3
bromo,O=C(NCF)c1cccc(Br)c1,[NH]C(=O)c1cccc(Br)c1 + [CH2]F,415.2
ethyl,CCc1cccc(C(=O)NCF)c1,CCc1cccc(C([NH])=O)c1 + [CH2]F,412.0
hydroxymethyl,O=C(NCF)c1cccc(CO)c1,[NH]C(=O)c1cccc(CO)c1 + [CH2]F,406.5
acetamido,CC(=O)Nc1cccc(C(=O)NCF)c1,CC(=O)Nc1cccc(C([NH])=O)c1 + [CH2]F,417.0
dimethylamino,CN(C)c1cccc(C(=O)NCF)c1,CN(C)c1cccc(C([NH])=O)c1 + [CH2]F,415.6
fluoro,O=C(NCF)c1cccc(F)c1,[NH]C(=O)c1cccc(F)c1 + [CH2]F,415.0
cyclopropyl,O=C(NCF)c1cccc(C2CC2)c1,[NH]C(=O)c1cccc(C2CC2)c1 + [CH2]F,415.8
aminomethyl,NCc1cccc(C(=O)NCF)c1,[NH]C(=O)c1cccc(CN)c1 + [CH2]F,416.4
amino,Nc1cccc(C(=O)NCF)c1,[NH]C(=O)c1cccc(N)c1 + [CH2]F,416.0

substituent,molecule,product,bond dissociation enthalpy (kJ/mol)
carboxy,O=C(O)N1CCC(Cl)C1,O=C(O)N1CC[C](Cl)C1 + [H],407.2
methyl,CN1CCC(Cl)C1,CN1CC[C](Cl)C1 + [H],400.6
phenyl,ClC1CCN(c2ccccc2)C1,Cl[C]1CCN(c2ccccc2)C1 + [H],403.9
carbamoyl,NC(=O)N1CCC(Cl)C1,NC(=O)N1CC[C](Cl)C1 + [H],407.2
isopropyl,CC(C)N1CCC(Cl)C1,CC(C)N1CC[C](Cl)C1 + [H],398.6
mercapto,SN1CCC(Cl)C1,SN1CC[C](Cl)C1 + [H],400.7
ethyl,CCN1CCC(Cl)C1,CCN1CC[C](Cl)C1 + [H],399.3
chloro,ClC1CCN(Cl)C1,Cl[C]1CCN(Cl)C1 + [H],401.8
amino,NN1CCC(Cl)C1,NN1CC[C](Cl)C1 + [H],399.0
H,ClC1CCNC1,Cl[C]1CCNC1 + [H],401.6
methoxy,CON1CCC(Cl)C1,CON1CC[C](Cl)C1 + [H],402.7
trifluoromethyl,FC(F)(F)N1CCC(Cl)C1,FC(F)(F)N1CC[C](Cl)C1 + [H],398.3
vinyl,C=CN1CCC(Cl)C1,C=CN1CC[C](Cl)C1 + [H],401.3
methoxycarbonyl,COC(=O)N1CCC(Cl)C1,COC(=O)N1CC[C](Cl)C1 + [H],407.2
methylsulfonyl,CS(=O)(=O)N1CCC(Cl)C1,CS(=O)(=O)N1CC[C](Cl)C1 + [H],410.4
hydroxy,ON1CCC(Cl)C1,ON1CC[C](Cl)C1 + [H],402.8
dimethylamino,CN(C)N1CCC(Cl)C1,CN(C)N1CC[C](Cl)C1 + [H],400.6
cyano,N#CN1CCC(Cl)C1,N#CN1CC[C](Cl)C1 + [H],409.9
aminomethyl,NCN1CCC(Cl)C1,NCN1CC[C](Cl)C1 + [H],400.4
benzyl,ClC1CCN(Cc2ccccc2)C1,Cl[C]1CCN(Cc2ccccc2)C1 + [H],400.4